## Enthalpies of isomers of C14H12F3NO (calculated, gas phase, 298.15 K, from a machine-learned potential, ±1.2 kJ/mol)

isomer	ΔH relative to the lowest isomer listed (kJ/mol)
FC(F)(F)[C@@H]1C[C@H]1OCc1cccc2ncccc12	0
FC(F)(F)[C@@H]1C[C@@H]1OCc1cccc2ncccc12	11